## Computed effects of one substituent (isolated molecules, 298.15 K, ±2 kJ/mol)

### Bond dissociation enthalpy

| substituent | molecule | product | bond dissociation enthalpy (kJ/mol) |
| --- | --- | --- | --- |
| trimethylsilyl | C[Si](C)(C)CC(CO)B(O)O | C[Si](C)(C)CC(C[O])B(O)O + [H] | 446.9 |
| cyanomethyl | N#CCCC(CO)B(O)O | N#CCCC(C[O])B(O)O + [H] | 440.6 |
| H | CC(CO)B(O)O | CC(C[O])B(O)O + [H] | 441.3 |
| 2-furyl | OCC(Cc1ccco1)B(O)O | [O]CC(Cc1ccco1)B(O)O + [H] | 443.4 |
| hydroxy | OCC(CO)B(O)O | [O]CC(CO)B(O)O + [H] | 444.6 |
| amino | NCC(CO)B(O)O | NCC(C[O])B(O)O + [H] | 435.2 |

### Deprotonation enthalpy

| substituent | molecule | product | deprotonation enthalpy (kJ/mol) |
| --- | --- | --- | --- |
| cyano | COc1ccc2nc(C#N)[nH]c2c1 | COc1ccc2nc(C#N)[n-]c2c1 | 1360.9 |
| methyl | COc1ccc2nc(C)[nH]c2c1 | COc1ccc2nc(C)[n-]c2c1 | 1432.5 |
| H | COc1ccc2nc[nH]c2c1 | COc1ccc2nc[n-]c2c1 | 1427.3 |
| fluoro | COc1ccc2nc(F)[nH]c2c1 | COc1ccc2nc(F)[n-]c2c1 | 1388.5 |
| vinyl | C=Cc1nc2ccc(OC)cc2[nH]1 | C=Cc1nc2ccc(OC)cc2[n-]1 | 1417.9 |
| bromo | COc1ccc2nc(Br)[nH]c2c1 | COc1ccc2nc(Br)[n-]c2c1 | 1388.4 |
| carboxy | COc1ccc2nc(C(=O)O)[nH]c2c1 | COc1ccc2nc(C(=O)O)[n-]c2c1 | 1382.2 |
| trifluoromethyl | COc1ccc2nc(C(F)(F)F)[nH]c2c1 | COc1ccc2nc(C(F)(F)F)[n-]c2c1 | 1378.2 |
| hydroxymethyl | COc1ccc2nc(CO)[nH]c2c1 | COc1ccc2nc(CO)[n-]c2c1 | 1400.2 |
| isopropyl | COc1ccc2nc(C(C)C)[nH]c2c1 | COc1ccc2nc(C(C)C)[n-]c2c1 | 1426.4 |
| methylsulfonyl | COc1ccc2nc(S(C)(=O)=O)[nH]c2c1 | COc1ccc2nc(S(C)(=O)=O)[n-]c2c1 | 1374.6 |
| amino | COc1ccc2nc(N)[nH]c2c1 | COc1ccc2nc(N)[n-]c2c1 | 1423.8 |

| substituent | molecule | product | deprotonation enthalpy (kJ/mol) |
| --- | --- | --- | --- |
| carbamoyl | CC(=O)OCC(O)CC(N)=O | CC(=O)OCC(O)[CH-]C(N)=O | 1517.5 |
| acetyl | CC(=O)CC(O)COC(C)=O | CC(=O)[CH-]C(O)COC(C)=O | 1472.7 |
| nitro | CC(=O)OCC(O)C[N+](=O)[O-] | CC(=O)OCC(O)[CH-][N+](=O)[O-] | 1431.5 |
| carboxy | CC(=O)OCC(O)CC(=O)O | CC(=O)OCC(O)[CH-]C(=O)O | 1484.1 |
| methoxycarbonyl | COC(=O)CC(O)COC(C)=O | COC(=O)[CH-]C(O)COC(C)=O | 1500.4 |
| methylsulfonyl | CC(=O)OCC(O)CS(C)(=O)=O | CC(=O)OCC(O)[CH-]S(C)(=O)=O | 1500.4 |
| formyl | CC(=O)OCC(O)CC=O | CC(=O)OCC(O)[CH-]C=O | 1462.4 |
| cyano | CC(=O)OCC(O)CC#N | CC(=O)OCC(O)[CH-]C#N | 1505.7 |